Bonds broken and formed, calculated (isolated molecules, 298.15 K, bond dissociation enthalpies in kcal/mol, ±0.5 kcal/mol)

CC(=O)c1cocc1C1CC1 + hydrogen chloride (Cl) -> Clc1cocc1C1CC1 + acetaldehyde (CC=O); broken C-C in CC(=O)c1cocc1C1CC1 105.1, Cl-H in hydrogen chloride (Cl) 103.0; formed C-Cl in Clc1cocc1C1CC1 100.9, C-H in acetaldehyde (CC=O) 89.1; ΔH 208.1 - 190.0 = 18.1 kcal/mol

CC(=O)c1cocc1C=O + hydrogen ([H][H]) -> O=Cc1ccoc1 + acetaldehyde (CC=O); broken C-C in CC(=O)c1cocc1C=O 105.3, H-H in hydrogen ([H][H]) 104.1; formed C-H in O=Cc1ccoc1 121.7, C-H in acetaldehyde (CC=O) 89.1; ΔH 209.4 - 210.8 = -1.4 kcal/mol

CC(=O)c1cocc1S + hydrogen bromide (Br) -> bromomethane (CBr) + O=Cc1cocc1S; broken C-C in CC(=O)c1cocc1S 85.9, Br-H in hydrogen bromide (Br) 87.2; formed C-Br in bromomethane (CBr) 70.2, C-H in O=Cc1cocc1S 91.0; ΔH 173.1 - 161.2 = 11.9 kcal/mol